# Electron affinities of radicals, calculated (isolated molecules, 298.15 K, from a machine-learned potential, ±2 kJ/mol)

| radical | anion | electron affinity (kJ/mol) |
| --- | --- | --- |
| CC(C)(C)CSCC[NH] | CC(C)(C)CSCC[NH-] | 99.5 |
| CC(C)CS[CH]C(=O)O | CC(C)CS[CH-]C(=O)O | 186.8 |
| CC(C)CSCC[O] | CC(C)CSCC[O-] | 204.0 |
| CC(C)(C)CSCC[O] | CC(C)(C)CSCC[O-] | 221.4 |
| CC(C)(C)CSC[S] | CC(C)(C)CSC[S-] | 234.9 |
| CC(C)CSCC([O])=O | CC(C)CSCC(=O)[O-] | 340.9 |